# Calculated bond lengths and angles (isolated molecules, atoms numbered as in the SMILES, hydrogens last)

## Brc1c[nH]cc1/C=C/n1cncn1

bond     length (Å)
Br1-C2   1.872
C2:C3    1.370
C3:N4    1.367
N4:C5    1.363
C5:C6    1.382
C6-C7    1.450
C7=C8    1.336
C8-N9    1.405
N9:C10   1.348
C10:N11  1.317
N11:C12  1.360
C12:N13  1.321
C6:C2    1.430
N13:N9   1.354

angle       value (degrees)
Br1-C2-C3   122.8
Br1-C2-C6   128.4
C3-C2-C6    108.9
C2-C3-N4    107.1
C3-N4-C5    109.9
N4-C5-C6    109.0
C5-C6-C7    122.5
C5-C6-C2    105.2
C7-C6-C2    132.3
C6-C7-C8    126.7
C7-C8-N9    122.2
C8-N9-C10   127.3
C8-N9-N13   123.2
C10-N9-N13  109.4

## Brc1c[nH]cc1/C=C\n1cncn1

bond     length (Å)
Br1-C2   1.868
C2:C3    1.368
C3:N4    1.370
N4:C5    1.361
C5:C6    1.385
C6-C7    1.452
C7=C8    1.336
C8-N9    1.420
N9:C10   1.345
C10:N11  1.318
N11:C12  1.360
C12:N13  1.322
C6:C2    1.427
N13:N9   1.357

angle       value (degrees)
Br1-C2-C3   125.1
Br1-C2-C6   125.9
C3-C2-C6    109.0
C2-C3-N4    106.6
C3-N4-C5    110.6
N4-C5-C6    108.2
C5-C6-C7    129.1
C5-C6-C2    105.6
C7-C6-C2    125.2
C6-C7-C8    127.4
C7-C8-N9    121.8
C8-N9-C10   128.3
C8-N9-N13   122.0
C10-N9-N13  109.6